Vibrations, computed (isolated molecules, harmonic)

CC(=O)[C@@H]1CN[C@@H]2CCC[C@@]2([C@H](C)c2nnsn2)C1, C13H20N4OS:

Harmonic vibrations (cm^-1): 45, 61, 68, 83, 100, 131, 158, 182, 208, 225, 226, 233, 252, 275, 284, 335, 355, 392, 406, 443, 452, 491, 511, 552, 558, 574, 584, 617, 626, 690, 723, 744, 756, 767, 799, 819, 852, 870, 874, 892, 912, 925, 959, 971, 974, 1002, 1009, 1017, 1033, 1048, 1075, 1081, 1094, 1124, 1135, 1153, 1169, 1184, 1198, 1214, 1223, 1236, 1247, 1263, 1288, 1290, 1299, 1316, 1328, 1335, 1340, 1350, 1357, 1376, 1384, 1394, 1411, 1418, 1429, 1474, 1478, 1485, 1486, 1487, 1496, 1507, 1510, 1515, 1525, 1527, 1756, 2867, 2947, 3018, 3038, 3041, 3051, 3053, 3062, 3073, 3097, 3107, 3110, 3111, 3118, 3118, 3125, 3133, 3161, 3162, 3522
Zero-point energy: 867 kJ/mol
Entropy at 298.15 K (vibrations below 60 cm^-1 counted as 60): 550.1 J/(mol K)
Rotational constants (GHz): 0.562, 0.287, 0.256

CC(=O)[C@@H]1CN[C@@H]2CCC[C@]2([C@H](C)c2nnsn2)C1, C13H20N4OS:

Harmonic vibrations (cm^-1): 27, 30, 58, 61, 86, 107, 134, 140, 160, 182, 200, 229, 238, 260, 285, 306, 324, 351, 381, 427, 443, 480, 509, 563, 583, 593, 601, 619, 642, 650, 691, 726, 749, 785, 811, 828, 850, 877, 881, 905, 922, 930, 954, 966, 974, 1004, 1017, 1030, 1041, 1048, 1056, 1080, 1090, 1108, 1122, 1156, 1169, 1184, 1198, 1201, 1213, 1242, 1260, 1270, 1278, 1302, 1309, 1321, 1330, 1335, 1344, 1350, 1367, 1373, 1392, 1401, 1407, 1417, 1420, 1468, 1480, 1482, 1493, 1494, 1496, 1497, 1505, 1511, 1519, 1527, 1766, 3026, 3039, 3042, 3049, 3052, 3054, 3059, 3061, 3065, 3074, 3077, 3093, 3106, 3108, 3110, 3123, 3126, 3143, 3162, 3526
Zero-point energy: 865 kJ/mol
Entropy at 298.15 K (vibrations below 60 cm^-1 counted as 60): 569.0 J/(mol K)
Rotational constants (GHz): 0.452, 0.314, 0.226

CCC[C@@H](C)C1CC1, C8H16:

Harmonic vibrations (cm^-1): 83, 85, 109, 167, 212, 231, 247, 293, 331, 354, 475, 518, 737, 765, 808, 829, 874, 892, 936, 942, 979, 1001, 1045, 1052, 1065, 1074, 1083, 1137, 1151, 1187, 1203, 1224, 1230, 1270, 1301, 1319, 1342, 1355, 1403, 1411, 1416, 1432, 1473, 1487, 1501, 1503, 1505, 1507, 1516, 1520, 2993, 3003, 3027, 3028, 3032, 3042, 3078, 3100, 3106, 3112, 3113, 3133, 3138, 3144, 3223, 3236
Zero-point energy: 587 kJ/mol
Entropy at 298.15 K (vibrations below 60 cm^-1 counted as 60): 400.6 J/(mol K)
Rotational constants (GHz): 2.938, 1.233, 0.926

CC(C)c1ccsn1, C6H9NS:

Harmonic vibrations (cm^-1): 30, 134, 205, 232, 267, 303, 373, 464, 484, 606, 675, 706, 772, 820, 849, 893, 899, 935, 958, 976, 1062, 1088, 1138, 1196, 1262, 1325, 1355, 1400, 1403, 1422, 1432, 1493, 1498, 1509, 1515, 1554, 3033, 3035, 3069, 3106, 3113, 3120, 3122, 3224, 3249
Zero-point energy: 367 kJ/mol
Entropy at 298.15 K (vibrations below 60 cm^-1 counted as 60): 371.1 J/(mol K)
Rotational constants (GHz): 3.965, 1.081, 1.038

Clc1ccc(CCCC2CCC2)cc1, C13H17Cl:

Harmonic vibrations (cm^-1): 24, 29, 42, 79, 115, 135, 180, 199, 264, 284, 352, 375, 389, 409, 417, 456, 542, 633, 642, 644, 725, 769, 771, 794, 809, 841, 843, 882, 911, 936, 950, 961, 966, 981, 993, 1003, 1036, 1066, 1079, 1119, 1122, 1136, 1142, 1189, 1196, 1210, 1225, 1234, 1257, 1262, 1264, 1280, 1285, 1309, 1321, 1327, 1340, 1369, 1384, 1412, 1438, 1482, 1486, 1491, 1496, 1502, 1518, 1531, 1621, 1646, 3007, 3021, 3029, 3034, 3045, 3049, 3053, 3066, 3071, 3083, 3108, 3112, 3129, 3172, 3177, 3209, 3210
Zero-point energy: 704 kJ/mol
Entropy at 298.15 K (vibrations below 60 cm^-1 counted as 60): 489.5 J/(mol K)
Rotational constants (GHz): 1.010, 0.256, 0.230